**Computed geometry (isolated molecules, Å, at the energy minimum)**

27
C10H13N2OP
H -3.6594 -2.5217 -1.8785
H -2.8247 -0.7895 -0.3167
P -0.1072 2.3549 0.1140
C 0.1632 2.5515 1.9215
C 0.5402 0.6422 -0.1188
C -0.2690 -0.4992 0.5786
H 0.7075 0.4612 -1.1804
C 1.3510 3.2765 -0.5122
H 1.0362 -2.6393 -0.5795
N -1.8586 -3.4902 -2.0815
C -0.8144 -1.5674 -0.3197
C -0.5758 -3.5011 -1.7101
H -0.0781 3.5794 2.1902
C -0.0100 -2.5736 -0.8438
C -2.1533 -1.5484 -0.6964
H 1.2184 4.3338 -0.2852
H 1.1922 2.3402 2.2138
H 1.4097 3.1713 -1.5950
O 2.8300 0.5722 0.9819
H -1.0604 -0.1146 1.2256
H 1.1227 -1.4142 2.1031
H 2.2766 2.9187 -0.0622
H 0.0313 -4.2945 -2.1266
C -2.6211 -2.5192 -1.5732
H -0.5140 1.9024 2.4767
N 0.9578 -0.8230 1.3044
C 1.7090 0.1915 0.7701
SMILES: CP(C)[C@H]1C(=O)N[C@@H]1c1ccncc1

23
C8H13NO
H -1.1692 1.4703 2.0973
H -2.3488 1.2973 -2.1428
C -0.1100 -0.0592 -1.2485
H -0.5997 -1.8801 -2.2120
C 0.7593 1.1471 1.3192
N 0.8702 -0.5821 -0.3751
H 0.9962 -1.5747 -0.5253
H 1.7170 1.5847 1.0583
H -0.2665 1.0057 -1.1653
H -2.6045 1.1764 -3.9005
C -0.2074 1.8967 1.8435
C -1.9022 0.9969 -3.0937
C 1.6437 -1.0923 1.8416
H 2.0951 -2.5682 3.2758
C 1.3318 -2.0381 2.7251
C -0.7556 -0.8117 -2.1467
H -0.3787 -0.6471 1.3547
C 0.6261 -0.3245 1.0505
H 2.6804 -0.8400 1.6474
H 0.3008 -2.2994 2.9236
H -0.0616 2.9492 2.0378
O -1.6233 -0.3862 -3.1054
H -0.9929 1.5792 -3.2595
SMILES: C=CC(C=C)N/C=C/OC

39
C14H19F2NO3
O 1.4820 1.5088 2.0904
H -3.4092 -2.0104 -1.7160
C -3.1514 -0.8098 -4.1802
C 1.8748 2.6958 2.7686
C -1.6488 -1.3368 -0.6626
C 1.8791 0.3616 2.6757
H 1.6412 4.7991 2.4514
H 2.9688 0.9552 4.5411
C 2.7694 -1.1721 4.0527
H -3.1841 0.0322 -4.8722
H -1.0363 0.8655 -3.8537
N 2.1817 -1.8112 3.0203
H 2.9648 2.7232 2.8498
H -0.7516 1.1630 -1.4014
C 1.6230 -0.9010 2.1535
H -2.1696 -0.5328 -0.1352
F -2.5649 -1.8522 -4.8331
C 0.9561 -1.4064 0.9714
H -1.8967 -2.5294 -2.4396
C -2.4205 -0.4983 -2.8993
H 1.4562 2.6932 3.7787
O 0.4340 -0.4344 0.2129
H -1.6009 -2.1987 0.0007
O 0.8917 -2.5922 0.7106
F -4.4352 -1.1828 -3.9227
H -0.4672 -0.7923 -3.7394
H 0.3270 -1.6831 -1.4247
H 3.2618 -1.7127 4.8405
C -0.2429 -0.8632 -0.9835
C -0.2602 0.3321 -1.9138
H 2.1308 -2.8008 2.8572
H -2.9795 0.3177 -2.4287
C 1.3586 3.8647 1.9693
C -2.3939 -1.6908 -1.9466
H 0.7619 0.6421 -2.1304
H 0.2740 3.8245 1.8953
C 2.6057 0.1908 3.8788
C -1.0049 -0.0088 -3.2002
H 1.7752 3.8504 0.9644
SMILES: CCOc1cc[nH]c1C(=O)O[C@@H]1CC[C@@H](C(F)F)CC1

21
C8H10O3
C -3.1015 -0.8349 -0.9070
C 3.0190 1.8585 0.2430
C 1.3474 -0.0793 0.0369
H -4.6886 0.1181 -1.1133
C -1.7818 -0.7697 -0.2754
H 1.1677 0.2424 -0.9939
O 1.3205 1.4529 1.8626
C 0.0976 -0.7010 0.6228
H 3.3722 2.6040 0.9480
H 2.1581 -0.8126 -0.0145
H -0.8264 -2.7089 0.1692
C -1.1674 0.1243 0.5173
H -1.4534 1.0758 0.9395
C -0.6290 -1.7439 -0.2935
O -3.8486 0.2616 -0.6606
H 2.7081 2.3493 -0.6802
H 0.2916 -1.0630 1.6322
C 1.8467 1.1129 0.8255
H -0.1638 -1.8984 -1.2666
H 3.8234 1.1697 -0.0135
O -3.4915 -1.7578 -1.5783
SMILES: CC(=O)C[C@H]1C=C(C(=O)O)C1

12
C3H8Si
Si -0.9433 0.6526 -1.8148
H -0.8570 -0.2145 -3.0078
C -0.4959 -0.2759 -0.2784
C 0.5203 0.0878 0.5148
H -0.0080 1.7850 -1.9697
H 0.2963 -1.4833 1.9557
H 1.9660 -0.9591 1.6947
H -2.3249 1.1713 -1.7434
C 0.9315 -0.6206 1.7656
H 0.8749 0.0491 2.6246
H 1.1068 0.9631 0.2492
H -1.0667 -1.1555 0.0096
SMILES: C/C=C/[SiH3]